## Bonds broken and formed (calculated, gas phase, 298.15 K, bond dissociation enthalpies in kcal/mol, machine-learned potential, ±0.6 kcal/mol)

c1ccc(COCc2ccccc2)cc1 + BrBr -> Brc1ccccc1 + BrCOCc1ccccc1: ΔH -6.2 kcal/mol
  broken: C-C in c1ccc(COCc2ccccc2)cc1 100.3, Br-Br in BrBr 46.0
  formed: C-Br in Brc1ccccc1 82.1, C-Br in BrCOCc1ccccc1 70.4

c1ccc(COCc2ccncc2)cc1 + [H][H] -> c1ccncc1 + COCc1ccccc1: ΔH -4.6 kcal/mol
  broken: C-C in c1ccc(COCc2ccncc2)cc1 99.7, H-H in [H][H] 104.1
  formed: C-H in c1ccncc1 111.9, C-H in COCc1ccccc1 96.5